Conformers (calculated, isolated molecules, atoms numbered as in the SMILES, hydrogens last, ±0.1 kcal/mol)

C=CN(c1nnn[nH]1)[C@@H]1[C@@H](OCC)OCN(CO)[C@@H]2CCS[C@H]12:

{"conformer": "1", "shape": "C1-C2-N3-C4 23°; C2-N3-C4-N5 -160°; C2-N3-C9-C10 -144°; C9-C10-O11-C12 -162°; C10-O11-C12-C13 175°; hydrogen bond O18-H···O14 2.15 Å", "energy_above_the_lowest_kcal_per_mol": 0.00}
{"conformer": "2", "shape": "C1-C2-N3-C4 -13°; C2-N3-C4-N5 37°; C2-N3-C9-C10 73°; C9-C10-O11-C12 -171°; C10-O11-C12-C13 174°; hydrogen bond N8-H···O11 2.23 Å", "energy_above_the_lowest_kcal_per_mol": 3.29}
{"conformer": "3", "shape": "C1-C2-N3-C4 -1°; C2-N3-C4-N5 -34°; C2-N3-C9-C10 -152°; C9-C10-O11-C12 61°; C10-O11-C12-C13 109°; hydrogen bond N8-H···O11 2.03 Å; hydrogen bond O18-H···O14 2.21 Å", "energy_above_the_lowest_kcal_per_mol": 3.30}
{"conformer": "4", "shape": "C1-C2-N3-C4 -19°; C2-N3-C4-N5 160°; C2-N3-C9-C10 45°; C9-C10-O11-C12 -175°; C10-O11-C12-C13 174°", "energy_above_the_lowest_kcal_per_mol": 3.54}
{"conformer": "5", "shape": "C1-C2-N3-C4 -4°; C2-N3-C4-N5 -23°; C2-N3-C9-C10 45°; C9-C10-O11-C12 -167°; C10-O11-C12-C13 77°", "energy_above_the_lowest_kcal_per_mol": 4.13}

C=CN(c1nnn[nH]1)[C@@H]1[C@@H](OCC)OCN(CO)[C@H]2CCS[C@@H]12:

{"conformer": "1", "shape": "C1-C2-N3-C4 -19°; C2-N3-C4-N5 163°; C2-N3-C9-C10 -108°; C9-C10-O11-C12 -168°; C10-O11-C12-C13 84°", "energy_above_the_lowest_kcal_per_mol": 0.00}
{"conformer": "2", "shape": "C1-C2-N3-C4 167°; C2-N3-C4-N5 24°; C2-N3-C9-C10 76°; C9-C10-O11-C12 -153°; C10-O11-C12-C13 -80°; hydrogen bond N8-H···O11 2.23 Å", "energy_above_the_lowest_kcal_per_mol": 0.99}
{"conformer": "3", "shape": "C1-C2-N3-C4 30°; C2-N3-C4-N5 -174°; C2-N3-C9-C10 -112°; C9-C10-O11-C12 -166°; C10-O11-C12-C13 177°", "energy_above_the_lowest_kcal_per_mol": 1.01}
{"conformer": "4", "shape": "C1-C2-N3-C4 -21°; C2-N3-C4-N5 163°; C2-N3-C9-C10 -102°; C9-C10-O11-C12 -163°; C10-O11-C12-C13 -179°", "energy_above_the_lowest_kcal_per_mol": 1.77}
{"conformer": "5", "shape": "C1-C2-N3-C4 -19°; C2-N3-C4-N5 161°; C2-N3-C9-C10 -108°; C9-C10-O11-C12 -158°; C10-O11-C12-C13 -77°", "energy_above_the_lowest_kcal_per_mol": 2.01}

C=CN(c1nnn[nH]1)[C@@H]1[C@H](OCC)OCN(CO)[C@@H]2CCS[C@@H]12:

{"conformer": "1", "shape": "C1-C2-N3-C4 14°; C2-N3-C4-N5 -156°; C2-N3-C9-C10 76°; C9-C10-O11-C12 162°; C10-O11-C12-C13 -177°; hydrogen bond O18-H···O14 2.20 Å", "energy_above_the_lowest_kcal_per_mol": 0.00}
{"conformer": "2", "shape": "C1-C2-N3-C4 11°; C2-N3-C4-N5 -152°; C2-N3-C9-C10 80°; C9-C10-O11-C12 156°; C10-O11-C12-C13 -83°; hydrogen bond O18-H···O14 2.20 Å", "energy_above_the_lowest_kcal_per_mol": 0.46}
{"conformer": "3", "shape": "C1-C2-N3-C4 146°; C2-N3-C4-N5 176°; C2-N3-C9-C10 100°; C9-C10-O11-C12 153°; C10-O11-C12-C13 -84°; hydrogen bond O18-H···O14 2.21 Å", "energy_above_the_lowest_kcal_per_mol": 2.89}
{"conformer": "4", "shape": "C1-C2-N3-C4 0°; C2-N3-C4-N5 -22°; C2-N3-C9-C10 -98°; C9-C10-O11-C12 166°; C10-O11-C12-C13 -179°; hydrogen bond N8-H···O11 1.94 Å", "energy_above_the_lowest_kcal_per_mol": 4.43}
{"conformer": "5", "shape": "C1-C2-N3-C4 15°; C2-N3-C4-N5 -156°; C2-N3-C9-C10 75°; C9-C10-O11-C12 147°; C10-O11-C12-C13 74°", "energy_above_the_lowest_kcal_per_mol": 6.07}